## Conformers of CC(=O)O[C@H]1CNC(=O)C1, calculated (isolated molecules, atoms numbered as in the SMILES, hydrogens last, ±0.4 kJ/mol)

conformer	shape	ΔE (kJ/mol)
1	C1-C2-O4-C5 179°; C2-O4-C5-C6 78°	0.00
2	C1-C2-O4-C5 178°; C2-O4-C5-C6 72°	2.19
3	C1-C2-O4-C5 180°; C2-O4-C5-C6 169°	3.82
4	C1-C2-O4-C5 -179°; C2-O4-C5-C6 -62°	14.47
5	C1-C2-O4-C5 -178°; C2-O4-C5-C6 -64°	14.51

19
CC(=O)O[C@H]1CNC(=O)C1 conformer 1, 0.00 kJ/mol
C -1.209 -0.631 2.774
C -0.282 -0.950 1.642
O 0.218 -2.023 1.421
O -0.065 0.139 0.875
C 0.839 -0.055 -0.226
C 0.137 -0.786 -1.375
N -0.456 0.303 -2.123
C 0.095 1.526 -1.880
O -0.183 2.561 -2.443
C 1.134 1.324 -0.787
H -1.380 -1.525 3.362
H -0.771 0.149 3.394
H -2.149 -0.250 2.382
H 1.709 -0.599 0.129
H 0.866 -1.343 -1.967
H -0.609 -1.482 -1.001
H -1.091 0.178 -2.889
H 1.077 2.108 -0.038
H 2.120 1.355 -1.251

19
CC(=O)O[C@H]1CNC(=O)C1 conformer 2, 2.19 kJ/mol
C 1.214 3.008 0.299
C 1.270 1.514 0.220
O 2.202 0.825 0.545
O 0.119 1.012 -0.273
C 0.089 -0.410 -0.427
C -0.002 -1.152 0.913
N -0.819 -2.296 0.565
C -1.559 -2.147 -0.569
O -2.372 -2.933 -1.000
C -1.173 -0.806 -1.172
H 1.033 3.420 -0.692
H 0.387 3.310 0.938
H 2.150 3.383 0.696
H 0.987 -0.722 -0.958
H -0.485 -0.510 1.655
H 0.975 -1.446 1.284
H -0.987 -3.072 1.180
H -1.974 -0.097 -0.958
H -1.057 -0.881 -2.248

19
CC(=O)O[C@H]1CNC(=O)C1 conformer 3, 3.82 kJ/mol
C -1.951 2.537 -0.624
C -1.524 1.102 -0.684
O -2.218 0.171 -0.995
O -0.225 0.971 -0.333
C 0.277 -0.368 -0.358
C 1.797 -0.297 -0.212
N 2.089 -1.562 0.428
C 1.036 -2.097 1.116
O 1.080 -3.069 1.835
C -0.177 -1.233 0.809
H -1.837 2.907 0.392
H -1.314 3.138 -1.268
H -2.986 2.617 -0.936
H -0.002 -0.830 -1.303
H 2.301 -0.204 -1.171
H 2.065 0.558 0.413
H 3.021 -1.892 0.606
H -1.054 -1.836 0.599
H -0.380 -0.614 1.685

19
CC(=O)O[C@H]1CNC(=O)C1 conformer 4, 14.47 kJ/mol
C 1.861 -2.300 -0.643
C 1.092 -1.047 -0.349
O 1.525 0.074 -0.418
O -0.176 -1.333 0.008
C -1.049 -0.224 0.292
C -0.562 0.637 1.480
N -0.480 1.972 0.938
C -0.705 2.079 -0.401
O -0.551 3.076 -1.071
C -1.234 0.740 -0.879
H 1.401 -2.821 -1.480
H 1.829 -2.964 0.217
H 2.886 -2.041 -0.883
H -1.977 -0.725 0.545
H 0.404 0.281 1.834
H -1.273 0.590 2.306
H -0.012 2.723 1.415
H -0.694 0.431 -1.769
H -2.284 0.852 -1.142